# Conformers, calculated (gas phase, atoms numbered as in the SMILES, hydrogens last, ±0.1 kcal/mol)

## CC(=O)N[C@H](CO)[C@H]1CCC[C@H]([C@H](C)CO)C1

conformer	shape	ΔE (kcal/mol)
1	C1-C2-N4-C5 178°; C2-N4-C5-C6 -83°; N4-C5-C6-O7 177°; C5-C6-O7-H25 -75°; N4-C5-C8-C9 -67°; C5 on C8 equatorial; C13 on C12 axial	0.00
2	C1-C2-N4-C5 -179°; C2-N4-C5-C6 -78°; N4-C5-C6-O7 152°; C5-C6-O7-H25 -75°; N4-C5-C8-C9 177°; C5 on C8 axial; C13 on C12 equatorial	0.63
3	C1-C2-N4-C5 170°; C2-N4-C5-C6 70°; N4-C5-C6-O7 59°; C5-C6-O7-H25 -59°; N4-C5-C8-C9 -159°; hydrogen bond N4-H···O16 2.20 Å	1.93
4	C1-C2-N4-C5 179°; C2-N4-C5-C6 -80°; N4-C5-C6-O7 176°; C5-C6-O7-H25 -158°; N4-C5-C8-C9 -73°; C5 on C8 equatorial; C13 on C12 axial; hydrogen bond O16-H···O7 1.93 Å	2.18
5	C1-C2-N4-C5 -172°; C2-N4-C5-C6 -67°; N4-C5-C6-O7 86°; C5-C6-O7-H25 -45°; N4-C5-C8-C9 -58°; hydrogen bond O7-H···O3 1.84 Å	2.23

## CC(=O)N[C@H](CO)[C@H]1CCC[C@@H]([C@H](C)CO)C1

conformer	shape	ΔE (kcal/mol)
1	C1-C2-N4-C5 -177°; C2-N4-C5-C6 -68°; N4-C5-C6-O7 88°; C5-C6-O7-H25 -44°; N4-C5-C8-C9 -62°; C5 on C8 equatorial; C13 on C12 equatorial; hydrogen bond O7-H···O3 1.86 Å	0.00
2	C1-C2-N4-C5 176°; C2-N4-C5-C6 42°; N4-C5-C6-O7 -84°; C5-C6-O7-H25 64°; N4-C5-C8-C9 -76°; C5 on C8 equatorial; C13 on C12 equatorial; hydrogen bond O7-H···O3 1.82 Å	0.70
3	C1-C2-N4-C5 172°; C2-N4-C5-C6 -83°; N4-C5-C6-O7 -68°; C5-C6-O7-H25 169°; N4-C5-C8-C9 175°; C5 on C8 equatorial; C13 on C12 equatorial	0.78
4	C1-C2-N4-C5 170°; C2-N4-C5-C6 43°; N4-C5-C6-O7 -85°; C5-C6-O7-H25 65°; N4-C5-C8-C9 -82°; C5 on C8 equatorial; C13 on C12 equatorial; hydrogen bond O7-H···O3 1.82 Å	1.36
5	C1-C2-N4-C5 178°; C2-N4-C5-C6 -81°; N4-C5-C6-O7 173°; C5-C6-O7-H25 -74°; N4-C5-C8-C9 -68°; C5 on C8 equatorial; C13 on C12 equatorial	1.55

## CC(=O)N[C@H](CO)[C@@H]1CCC[C@@H]([C@H](C)CO)C1

conformer	shape	ΔE (kcal/mol)
1	C1-C2-N4-C5 -180°; C2-N4-C5-C6 -153°; N4-C5-C6-O7 -41°; C5-C6-O7-H25 -79°; N4-C5-C8-C9 -152°; C5 on C8 axial; C13 on C12 equatorial; hydrogen bond O7-H···O16 1.98 Å	0.00
2	C1-C2-N4-C5 -179°; C2-N4-C5-C6 -76°; N4-C5-C6-O7 151°; C5-C6-O7-H25 -76°; N4-C5-C8-C9 -62°; C5 on C8 axial; C13 on C12 equatorial	1.58
3	C1-C2-N4-C5 -171°; C2-N4-C5-C6 -148°; N4-C5-C6-O7 61°; C5-C6-O7-H25 -43°; N4-C5-C8-C9 160°; C5 on C8 axial; C13 on C12 equatorial; hydrogen bond N4-H···O16 2.24 Å	2.29
4	C1-C2-N4-C5 26°; C2-N4-C5-C6 -130°; N4-C5-C6-O7 62°; C5-C6-O7-H25 -57°; N4-C5-C8-C9 76°; C5 on C8 axial; C13 on C12 equatorial	2.82
5	C1-C2-N4-C5 172°; C2-N4-C5-C6 67°; N4-C5-C6-O7 53°; C5-C6-O7-H25 -62°; N4-C5-C8-C9 -58°; C5 on C8 axial; C13 on C12 equatorial	3.54

## CC(=O)N[C@H](CO)C[Si](C)(C)S[C@]1(N)C[N@]1C(F)(F)F

conformer	shape	ΔE (kcal/mol)
1	C1-C2-N4-C5 -174°; C2-N4-C5-C6 -78°; N4-C5-C6-O7 74°; C5-C6-O7-H28 -24°; N4-C5-C8-Si9 -59°; hydrogen bond O7-H···O3 1.85 Å	0.00
2	C1-C2-N4-C5 -177°; C2-N4-C5-C6 -139°; N4-C5-C6-O7 -57°; C5-C6-O7-H28 -75°; N4-C5-C8-Si9 -70°; hydrogen bond N14-H···O3 2.09 Å	0.62
3	C1-C2-N4-C5 175°; C2-N4-C5-C6 -87°; N4-C5-C6-O7 51°; C5-C6-O7-H28 34°; N4-C5-C8-Si9 -79°; hydrogen bond O7-H···O3 2.23 Å	1.62
4	C1-C2-N4-C5 174°; C2-N4-C5-C6 -84°; N4-C5-C6-O7 51°; C5-C6-O7-H28 30°; N4-C5-C8-Si9 -58°; hydrogen bond O7-H···O3 2.14 Å	1.74
5	C1-C2-N4-C5 -174°; C2-N4-C5-C6 -136°; N4-C5-C6-O7 60°; C5-C6-O7-H28 -47°; N4-C5-C8-Si9 -69°	2.52

## CC(=O)N[C@H](CO)C[Si](C)(C)S[C@]1(N)C[N@@]1C(F)(F)F

conformer	shape	ΔE (kcal/mol)
1	C1-C2-N4-C5 -176°; C2-N4-C5-C6 -166°; N4-C5-C6-O7 -46°; C5-C6-O7-H28 -74°; N4-C5-C8-Si9 52°	0.00
2	C1-C2-N4-C5 174°; C2-N4-C5-C6 55°; N4-C5-C6-O7 -97°; C5-C6-O7-H28 63°; N4-C5-C8-Si9 172°; hydrogen bond O7-H···O3 1.89 Å	0.44
3	C1-C2-N4-C5 9°; C2-N4-C5-C6 -118°; N4-C5-C6-O7 -63°; C5-C6-O7-H28 166°; N4-C5-C8-Si9 -73°; hydrogen bond N14-H···O3 1.99 Å	0.59
4	C1-C2-N4-C5 -175°; C2-N4-C5-C6 -138°; N4-C5-C6-O7 -59°; C5-C6-O7-H28 175°; N4-C5-C8-Si9 -70°; hydrogen bond N14-H···O3 2.15 Å	0.93
5	C1-C2-N4-C5 -176°; C2-N4-C5-C6 -159°; N4-C5-C6-O7 -62°; C5-C6-O7-H28 176°; N4-C5-C8-Si9 -175°	1.96

## CC(=O)N[C@H](CO)C[Si](C)(C)S[C@@]1(N)C[N@]1C(F)(F)F

conformer	shape	ΔE (kcal/mol)
1	C1-C2-N4-C5 -177°; C2-N4-C5-C6 -152°; N4-C5-C6-O7 -59°; C5-C6-O7-H28 176°; N4-C5-C8-Si9 -162°; hydrogen bond N14-H···O3 2.03 Å	0.00
2	C1-C2-N4-C5 -172°; C2-N4-C5-C6 -92°; N4-C5-C6-O7 175°; C5-C6-O7-H28 83°; N4-C5-C8-Si9 -69°; hydrogen bond N4-H···N16 2.17 Å	2.98
3	C1-C2-N4-C5 -176°; C2-N4-C5-C6 -127°; N4-C5-C6-O7 64°; C5-C6-O7-H28 -174°; N4-C5-C8-Si9 -59°	4.17
4	C1-C2-N4-C5 -176°; C2-N4-C5-C6 -162°; N4-C5-C6-O7 -59°; C5-C6-O7-H28 -86°; N4-C5-C8-Si9 -168°; hydrogen bond O7-H···N16 2.05 Å	4.20
5	C1-C2-N4-C5 -173°; C2-N4-C5-C6 -64°; N4-C5-C6-O7 86°; C5-C6-O7-H28 -47°; N4-C5-C8-Si9 68°; hydrogen bond O7-H···O3 1.83 Å	6.32